## Reaction enthalpies from bond strengths (calculated, isolated molecules, 298.15 K, bond dissociation enthalpies in kJ/mol, ±2 kJ/mol)

C#CC=CCNC(C)=O + C → C#CC=CCC + CC(N)=O
Broken: C-N in C#CC=CCNC(C)=O 321, C-H in C 438
Formed: C-C in C#CC=CCC 299, N-H in CC(N)=O 467
ΔH = 759 - 766 = -7 kJ/mol